Computed reaction enthalpies from bond strengths (gas phase, 298.15 K, bond dissociation enthalpies in kJ/mol, machine-learned potential, ±3 kJ/mol):

FC(F)(F)Oc1ccc(C2CCC2)cc1 + CCl -> C + FC(F)(F)Oc1ccc(C2CCC2)cc1Cl; broken H-C in FC(F)(F)Oc1ccc(C2CCC2)cc1 476, C-Cl in CCl 350; formed H-C in C 438, C-Cl in FC(F)(F)Oc1ccc(C2CCC2)cc1Cl 402; ΔH 826 - 840 = -14 kJ/mol